**Conformers (computed, gas phase, atoms numbered as in the SMILES, hydrogens last, ±0.1 kcal/mol)**

**N=CC[N+](=O)[O-]**

conformer: shape, relative energy (kcal/mol)
1: N1-C2-C3-N4 136°; C2-C3-N4-O5 -127°, 0.00
2: N1-C2-C3-N4 -133°; C2-C3-N4-O5 -63°, 1.76

**CC(C)c1ccc(S)[nH]1**

1: C1-C2-C4-C5 -128°; C6-C7-S8-H19 -97°, 0.00
2: C1-C2-C4-C5 -117°; C6-C7-S8-H19 2°, 3.50
3: C1-C2-C4-C5 62°; C6-C7-S8-H19 0°, 4.16
4: C1-C2-C4-C5 62°; C6-C7-S8-H19 -180°, 4.93

**NNc1cccc(CCO)c1/C=C\c1ncccn1**

1: H20-N1-N2-C3 -83°; N1-N2-C3-C4 26°; C6-C7-C8-C9 -78°; C7-C8-C9-O10 -70°; C8-C9-O10-H30 57°; hydrogen bond O10-H···N19 2.00 Å, 0.00
2: H20-N1-N2-C3 -147°; N1-N2-C3-C4 31°; C6-C7-C8-C9 -109°; C7-C8-C9-O10 45°; C8-C9-O10-H30 -81°; hydrogen bond O10-H···N19 2.03 Å, 1.76
3: H20-N1-N2-C3 35°; N1-N2-C3-C4 21°; C6-C7-C8-C9 -87°; C7-C8-C9-O10 180°; C8-C9-O10-H30 68°, 3.05
4: H20-N1-N2-C3 34°; N1-N2-C3-C4 25°; C6-C7-C8-C9 -93°; C7-C8-C9-O10 67°; C8-C9-O10-H30 -172°, 4.09
5: H20-N1-N2-C3 -34°; N1-N2-C3-C4 -26°; C6-C7-C8-C9 40°; C7-C8-C9-O10 59°; C8-C9-O10-H30 -57°, 5.16

**CC(=O)Oc1ccc(-c2ccc(F)cc2)o1**

1: C1-C2-O4-C5 180°; C2-O4-C5-C6 0°; C7-C8-C9-C10 1°, 0.00
2: C1-C2-O4-C5 -178°; C2-O4-C5-C6 -105°; C7-C8-C9-C10 -9°, 0.48

**CC(=O)c1cc([N+](=O)[O-])no1**

1: C1-C2-C4-C5 -180°; C5-C6-N7-O8 0°, 0.00
2: C1-C2-C4-C5 -1°; C5-C6-N7-O8 1°, 1.88

**C#CC[SiH2]CF**

1: C2-C3-Si4-C5 -62°; C3-Si4-C5-F6 -59°, 0.00
2: C2-C3-Si4-C5 179°; C3-Si4-C5-F6 55°, 0.61
3: C2-C3-Si4-C5 -56°; C3-Si4-C5-F6 -176°, 0.73
4: C2-C3-Si4-C5 180°; C3-Si4-C5-F6 180°, 1.50
5: C2-C3-Si4-C5 65°; C3-Si4-C5-F6 -68°, 1.89